Computed heats of reaction (gas phase, 298.15 K, machine-learned potential, ±3 kJ/mol):

reaction: reaction enthalpy (kJ/mol)
CC(CCC(=O)O)C(=O)OO + CSC = CC(CCC(=O)O)C(=O)O + CS(C)=O: -198.0
CC(CCC(=O)O)C(=O)OO + ClCl = CC(CC(Cl)C(=O)O)C(=O)OO + Cl: -100.0
CC(CCC(=O)O)C(=O)OO = CCC(C)C(=O)OO + O=C=O: -26.7
CC(CCC(=O)O)C(=O)OO + CN = CNC(=O)CCC(C)C(=O)OO + O: -23.8
CC(CCC(=O)O)Cc1ccccc1 + ClCl = CC(CCC(=O)O)C(Cl)c1ccccc1 + Cl: -121.6
CC(CCC(=O)O)Cc1ccccc1 + O[N+](=O)[O-] = CC(CCC(=O)O)Cc1ccc([N+](=O)[O-])cc1 + O: -130.2
CC(CCC(=O)O)Cc1ccccc1 + O[N+](=O)[O-] = CC(CCC(=O)O)Cc1ccccc1[N+](=O)[O-] + O: -119.4
CC(CCC(=O)O)Cc1ccccc1 + CN = CNC(=O)CCC(C)Cc1ccccc1 + O: -24.0